**Proton affinities of CCc1ncco1 (computed, gas phase, 298.15 K, from a machine-learned potential, ±1.8 kJ/mol)**

ion formed	atom	proton affinity (kJ/mol)
CCc1[nH+]cco1	N	912.7